# Computed bond dissociation enthalpy by substituent (gas phase, 298.15 K, ±2 kJ/mol)

substituent,molecule,product,bond dissociation enthalpy (kJ/mol)
acetyl,CC(=O)c1cccc(NC(=O)CCO)c1,CC(=O)c1cccc([N]C(=O)CCO)c1 + [H],408
dimethylamino,CN(C)c1cccc(NC(=O)CCO)c1,CN(C)c1cccc([N]C(=O)CCO)c1 + [H],403
hydroxymethyl,O=C(CCO)Nc1cccc(CO)c1,O=C(CCO)[N]c1cccc(CO)c1 + [H],404
hydroxy,O=C(CCO)Nc1cccc(O)c1,O=C(CCO)[N]c1cccc(O)c1 + [H],405
nitro,O=C(CCO)Nc1cccc([N+](=O)[O-])c1,O=C(CCO)[N]c1cccc([N+](=O)[O-])c1 + [H],414
ethyl,CCc1cccc(NC(=O)CCO)c1,CCc1cccc([N]C(=O)CCO)c1 + [H],403
cyclopropyl,O=C(CCO)Nc1cccc(C2CC2)c1,O=C(CCO)[N]c1cccc(C2CC2)c1 + [H],402
acetoxy,CC(=O)Oc1cccc(NC(=O)CCO)c1,CC(=O)Oc1cccc([N]C(=O)CCO)c1 + [H],405
methyl,Cc1cccc(NC(=O)CCO)c1,Cc1cccc([N]C(=O)CCO)c1 + [H],402
acetamido,CC(=O)Nc1cccc(NC(=O)CCO)c1,CC(=O)Nc1cccc([N]C(=O)CCO)c1 + [H],408
carboxy,O=C(CCO)Nc1cccc(C(=O)O)c1,O=C(CCO)[N]c1cccc(C(=O)O)c1 + [H],408
vinyl,C=Cc1cccc(NC(=O)CCO)c1,C=Cc1cccc([N]C(=O)CCO)c1 + [H],405
bromo,O=C(CCO)Nc1cccc(Br)c1,O=C(CCO)[N]c1cccc(Br)c1 + [H],407
cyano,N#Cc1cccc(NC(=O)CCO)c1,N#Cc1cccc([N]C(=O)CCO)c1 + [H],413
tert-butyl,CC(C)(C)c1cccc(NC(=O)CCO)c1,CC(C)(C)c1cccc([N]C(=O)CCO)c1 + [H],403
chloro,O=C(CCO)Nc1cccc(Cl)c1,O=C(CCO)[N]c1cccc(Cl)c1 + [H],407
mercapto,O=C(CCO)Nc1cccc(S)c1,O=C(CCO)[N]c1cccc(S)c1 + [H],406
carbamoyl,NC(=O)c1cccc(NC(=O)CCO)c1,NC(=O)c1cccc([N]C(=O)CCO)c1 + [H],406
fluoro,O=C(CCO)Nc1cccc(F)c1,O=C(CCO)[N]c1cccc(F)c1 + [H],408
amino,Nc1cccc(NC(=O)CCO)c1,Nc1cccc([N]C(=O)CCO)c1 + [H],403

substituent,molecule,product,bond dissociation enthalpy (kJ/mol)
isopropyl,CC(C)c1cc(-c2ccccc2)n[nH]1,CC(C)C1=CC(c2ccccc2)=N[N]1 + [H],411
H,c1ccc(-c2cc[nH]n2)cc1,C1=CC(c2ccccc2)=N[N]1 + [H],423
acetyl,CC(=O)c1cc(-c2ccccc2)n[nH]1,CC(=O)C1=CC(c2ccccc2)=N[N]1 + [H],429
fluoro,Fc1cc(-c2ccccc2)n[nH]1,FC1=CC(c2ccccc2)=N[N]1 + [H],401
mercapto,Sc1cc(-c2ccccc2)n[nH]1,SC1=CC(c2ccccc2)=N[N]1 + [H],396
tert-butyl,CC(C)(C)c1cc(-c2ccccc2)n[nH]1,CC(C)(C)C1=CC(c2ccccc2)=N[N]1 + [H],411
bromo,Brc1cc(-c2ccccc2)n[nH]1,BrC1=CC(c2ccccc2)=N[N]1 + [H],411
methoxy,COc1cc(-c2ccccc2)n[nH]1,COC1=CC(c2ccccc2)=N[N]1 + [H],387
methylthio,CSc1cc(-c2ccccc2)n[nH]1,CSC1=CC(c2ccccc2)=N[N]1 + [H],394
vinyl,C=Cc1cc(-c2ccccc2)n[nH]1,C=CC1=CC(c2ccccc2)=N[N]1 + [H],402
amino,Nc1cc(-c2ccccc2)n[nH]1,NC1=CC(c2ccccc2)=N[N]1 + [H],368
aminomethyl,NCc1cc(-c2ccccc2)n[nH]1,NCC1=CC(c2ccccc2)=N[N]1 + [H],419
trifluoromethyl,FC(F)(F)c1cc(-c2ccccc2)n[nH]1,FC(F)(F)C1=CC(c2ccccc2)=N[N]1 + [H],427
hydroxy,Oc1cc(-c2ccccc2)n[nH]1,OC1=CC(c2ccccc2)=N[N]1 + [H],381
formyl,O=Cc1cc(-c2ccccc2)n[nH]1,O=CC1=CC(c2ccccc2)=N[N]1 + [H],429
acetamido,CC(=O)Nc1cc(-c2ccccc2)n[nH]1,CC(=O)NC1=CC(c2ccccc2)=N[N]1 + [H],391
cyclopropyl,c1ccc(-c2cc(C3CC3)[nH]n2)cc1,C1=C(C2CC2)[N]N=C1c1ccccc1 + [H],408
acetoxy,CC(=O)Oc1cc(-c2ccccc2)n[nH]1,CC(=O)OC1=CC(c2ccccc2)=N[N]1 + [H],404
hydroxymethyl,OCc1cc(-c2ccccc2)n[nH]1,OCC1=CC(c2ccccc2)=N[N]1 + [H],418
nitro,O=[N+]([O-])c1cc(-c2ccccc2)n[nH]1,O=[N+]([O-])C1=CC(c2ccccc2)=N[N]1 + [H],431

substituent,molecule,product,bond dissociation enthalpy (kJ/mol)
amino,NCCCc1ccc([N+](=O)[O-])cc1,[CH2]CN + [CH2]c1ccc([N+](=O)[O-])cc1,327
H,CCCc1ccc([N+](=O)[O-])cc1,[CH2]C + [CH2]c1ccc([N+](=O)[O-])cc1,321
carboxy,O=C(O)CCCc1ccc([N+](=O)[O-])cc1,[CH2]CC(=O)O + [CH2]c1ccc([N+](=O)[O-])cc1,325
methylsulfinyl,CS(=O)CCCc1ccc([N+](=O)[O-])cc1,[CH2]CS(C)=O + [CH2]c1ccc([N+](=O)[O-])cc1,322
allyl,C=CCCCCc1ccc([N+](=O)[O-])cc1,[CH2]CCC=C + [CH2]c1ccc([N+](=O)[O-])cc1,323
carbamoyl,NC(=O)CCCc1ccc([N+](=O)[O-])cc1,[CH2]CC(N)=O + [CH2]c1ccc([N+](=O)[O-])cc1,328
hydroxy,O=[N+]([O-])c1ccc(CCCO)cc1,[CH2]c1ccc([N+](=O)[O-])cc1 + [CH2]CO,327